## Reaction energies, calculated (isolated molecules, 298.15 K, ±0.03 eV)

reaction: type; heat of reaction (eV); Gibbs energy of reaction (eV)
CCc1ccc(CC)nc1 + ClCl (chlorine) ⇌ CCc1ccc(CCCl)nc1 + Cl (hydrogen chloride): chlorination of a saturated carbon; -1.272; -1.234
CCc1ccc(CC)nc1 + ClCl (chlorine) ⇌ CCc1cc(Cl)c(CC)cn1 + Cl (hydrogen chloride): chlorination of the aromatic ring; -1.317; -1.278
C=CCC(NC(=C)C)C(=O)O + ClCl (chlorine) ⇌ C=CC(Cl)C(NC(=C)C)C(=O)O + Cl (hydrogen chloride): chlorination of a saturated carbon; -1.251; -1.207
C=CCC(NC(=C)C)C(=O)O + [H][H] (hydrogen) ⇌ C=CCC(NC(C)C)C(=O)O: hydrogenation of the C=C bond; -1.067; -0.671